Calculated positions (Å) and forces (kcal/mol/Å, ±0.2), distorted molecules. Atoms in the order of the SMILES, hydrogens last

**CC[C@@](O)(C#N)CCCl**

Energy above the relaxed shape: 7.2 kcal/mol

atom x y z Fx Fy Fz
C1 0.176 -0.364 -2.630 -8.7 33.6 69.2
C2 -0.082 -0.912 -1.154 20.2 -0.6 -58.1
C3 0.111 0.135 -0.102 6.4 3.6 36.3
O4 1.437 0.625 -0.191 -17.0 -34.1 -59.7
C5 -0.896 1.254 -0.226 35.1 -40.5 -2.6
N6 -1.692 2.069 -0.327 -23.4 25.3 -1.3
C7 -0.074 -0.563 1.279 -22.7 9.3 -6.3
C8 -0.236 0.370 2.455 -17.0 15.1 10.0
Cl9 1.232 1.328 2.818 6.1 1.3 0.2
H10 1.177 0.065 -2.656 -1.6 -4.0 -6.4
H11 -0.555 0.452 -2.775 8.1 -8.9 -6.8
H12 0.030 -1.135 -3.317 -2.7 -24.8 -27.1
H13 -1.087 -1.297 -1.140 -9.4 -3.1 6.7
H14 0.618 -1.749 -0.982 -7.0 10.2 4.7
H15 1.630 1.174 0.521 8.4 33.2 46.7
H16 -0.996 -1.177 1.220 9.9 6.1 2.6
H17 0.770 -1.220 1.435 4.7 -3.6 -1.9
H18 -1.026 1.143 2.312 11.0 -18.3 -0.8
H19 -0.445 -0.174 3.378 -0.3 0.1 -5.4

**Cc1ccc(/C=N\OC(=O)CCF)cc1**

Energy above the relaxed shape: 44.5 kcal/mol

atom x y z Fx Fy Fz
C1 -2.911 -1.977 3.609 -66.8 -27.0 -40.3
C2 -1.898 -1.400 2.728 79.6 -16.4 47.5
C3 -2.100 -0.880 1.490 9.2 4.9 5.0
C4 -1.037 -0.333 0.742 -59.9 -22.9 -2.2
C5 0.224 -0.399 1.205 60.7 13.8 11.4
C6 1.390 0.137 0.435 42.2 -35.5 101.1
N7 1.569 0.619 -0.686 16.2 36.1 -63.9
O8 0.391 0.829 -1.421 0.1 -15.5 -3.4
C9 0.613 1.200 -2.706 -194.1 28.0 -4.6
O10 -0.524 1.365 -3.334 126.1 -20.6 41.5
C11 1.899 1.589 -3.113 81.6 -56.6 -66.2
C12 1.866 1.995 -4.595 27.9 123.7 41.4
F13 3.234 2.375 -4.994 -47.4 -27.4 10.5
C14 0.493 -0.946 2.494 26.5 2.2 -4.2
C15 -0.541 -1.456 3.244 -9.1 6.3 0.6
H16 -3.749 -1.291 3.686 -7.6 2.1 -1.1
H17 -2.655 -2.196 4.604 22.0 -6.4 25.2
H18 -3.357 -2.931 3.151 14.7 27.8 14.7
H19 -3.115 -0.929 1.185 -14.2 8.7 -21.1
H20 -1.286 0.003 -0.228 2.5 12.3 -16.3
H21 2.459 0.119 0.968 -57.7 -7.0 -19.5
H22 2.534 0.633 -3.099 -15.3 24.1 4.9
H23 2.449 2.226 -2.441 -5.8 12.7 1.5
H24 1.416 1.321 -5.258 -3.8 -24.0 -19.8
H25 1.310 3.033 -4.609 19.3 -50.1 -9.8
H26 1.561 -0.974 2.874 -34.0 1.3 -12.1
H27 -0.294 -1.854 4.254 -12.8 5.4 -20.9

**C=CC(=O)C(=O)C(=O)OC**

Energy above the relaxed shape: 38.3 kcal/mol

atom x y z Fx Fy Fz
C1 -0.119 -3.595 0.160 70.1 -20.1 -15.7
C2 0.672 -2.473 -0.090 -105.2 -59.0 39.0
C3 -0.017 -1.203 0.229 130.8 -12.9 -44.1
O4 -1.116 -1.009 0.532 -101.2 14.5 31.0
C5 0.926 -0.024 -0.058 51.3 -8.6 -46.4
O6 2.045 -0.082 -0.583 -36.7 -16.7 21.2
C7 0.408 1.280 0.198 -58.9 149.3 159.1
O8 0.483 1.757 1.422 9.3 -59.8 -109.0
O9 -0.277 2.002 -0.676 20.9 -65.5 -48.9
C10 -0.856 3.233 -0.354 -79.6 -21.2 0.7
H11 0.373 -4.670 -0.004 -32.8 57.8 8.6
H12 -1.131 -3.520 0.583 13.5 0.7 -8.8
H13 1.652 -2.491 -0.421 35.2 -0.5 -13.2
H14 -1.321 3.650 -1.298 10.4 -19.0 26.2
H15 -0.098 3.842 -0.069 43.9 48.9 29.2
H16 -1.641 3.066 0.472 28.9 12.1 -29.0

**CC(C)[C@@H](Cl)Cc1ccc(Cl)cc1**

Energy above the relaxed shape: 33.0 kcal/mol

atom x y z Fx Fy Fz
C1 -0.586 1.147 2.773 0.3 0.8 0.2
C2 -0.836 0.530 1.403 -0.4 0.2 0.2
C3 -2.296 0.685 0.996 0.2 -0.3 0.4
C4 -0.338 -0.912 1.351 0.1 -0.2 -0.6
Cl5 -1.266 -1.959 2.488 0.1 0.0 0.0
C6 -0.384 -1.563 -0.031 -2.9 0.5 -0.9
C7 0.487 -0.835 -1.019 -16.3 -9.5 12.6
C8 1.877 -0.919 -0.927 -94.5 -47.7 61.8
C9 2.485 -0.218 -1.823 277.4 -13.5 13.8
C10 2.123 0.550 -2.801 -72.4 56.5 -71.0
Cl11 3.140 1.409 -3.908 1.0 -7.2 9.2
C12 0.745 0.649 -2.921 -12.6 10.8 -14.0
C13 -0.063 -0.045 -2.026 -2.1 0.5 -0.5
H14 0.460 1.053 3.064 -0.2 0.0 0.0
H15 -0.841 2.207 2.763 0.1 -0.5 -0.1
H16 -1.195 0.660 3.534 -0.2 -0.2 0.0
H17 -0.217 1.063 0.674 0.0 0.0 0.0
H18 -2.483 0.332 -0.016 0.0 -0.1 -0.2
H19 -2.944 0.132 1.675 0.1 0.2 -0.1
H20 -2.580 1.736 1.039 0.0 0.0 -0.1
H21 0.684 -0.942 1.728 0.1 0.1 0.1
H22 -0.047 -2.595 0.071 0.2 0.0 -0.1
H23 -1.414 -1.597 -0.382 -0.3 -0.3 0.5
H24 2.326 -1.537 -0.160 6.0 4.0 -5.2
H25 3.775 -0.303 -1.737 -81.3 5.8 -6.0
H26 0.313 1.257 -3.702 -3.0 0.0 -0.1
H27 -1.138 0.030 -2.118 0.6 0.0 0.0